Electron affinities of radicals, computed (isolated molecules, 298.15 K, machine-learned potential, ±2 kJ/mol):

radical	anion	electron affinity (kJ/mol)
CC[N]c1cccc([N+](=O)[O-])c1	CC[N-]c1cccc([N+](=O)[O-])c1	221
Cc1ccc(C2[N]C(=O)C2C(C)(C)C)cc1	Cc1ccc(C2[N-]C(=O)C2C(C)(C)C)cc1	293
Cc1ccc(C2NC(=O)[C]2C(C)(C)C)cc1	Cc1ccc(C2NC(=O)[C-]2C(C)(C)C)cc1	172
CSCC([NH])(O)CO	CSCC([NH-])(O)CO	182
CSCC(N)([O])CO	CSCC(N)([O-])CO	269
CSCC(N)(O)C[O]	CSCC(N)(O)C[O-]	253
COc1ccc([S])nn1	COc1ccc([S-])nn1	263
[NH]C(=O)CC(=O)OCC(F)(F)F	[NH-]C(=O)CC(=O)OCC(F)(F)F	326
NC(=O)[CH]C(=O)OCC(F)(F)F	NC(=O)[CH-]C(=O)OCC(F)(F)F	298
[CH2]C(=O)C(C#N)CCN	[CH2-]C(=O)C(C#N)CCN	229
CC(=O)[C](C#N)CCN	CC(=O)[C-](C#N)CCN	264